Calculated electron affinities of radicals (gas phase, 298.15 K, from a machine-learned potential, ±0.6 kcal/mol):

| radical | anion | electron affinity (kcal/mol) |
| --- | --- | --- |
| COC(=O)C1CN([O])CCO1 | COC(=O)C1CN([O-])CCO1 | 22.9 |
| COC(=O)C1C[N]CCO1 | COC(=O)C1C[N-]CCO1 | 28.1 |
| COC(=O)[C]1CN(c2ccccc2)CCO1 | COC(=O)[C-]1CN(c2ccccc2)CCO1 | 36.3 |
| COC(=O)N1CCO[C](C(C)=O)C1 | COC(=O)N1CCO[C-](C(C)=O)C1 | 38.7 |
| COC(=O)N1CCO[C](C(=O)O)C1 | COC(=O)N1CCO[C-](C(=O)O)C1 | 39.9 |
| COC(=O)[C]1CN([N+](=O)[O-])CCO1 | COC(=O)[C-]1CN([N+](=O)[O-])CCO1 | 45.4 |
| [CH2]C(=O)ON1CCOC(C(=O)OC)C1 | [CH2-]C(=O)ON1CCOC(C(=O)OC)C1 | 47.6 |
| [CH2]C(=O)C1CN(C(=O)OC)CCO1 | [CH2-]C(=O)C1CN(C(=O)OC)CCO1 | 49.1 |
| COC(=O)N1CCOC(C([O])=O)C1 | COC(=O)N1CCOC(C(=O)[O-])C1 | 88.3 |